## Computed conformers (isolated molecules, atoms numbered as in the SMILES, hydrogens last, machine-learned potential, ±0.1 kcal/mol)

### c1coc(O[C@@H]2[C@@H]3CC[C@H]4CCCCN[C@H]4[C@H]32)c1

conformer: shape, relative energy (kcal/mol)
1: O3-C4-O5-C6 -172°; C4-O5-C6-C7 -80°; C6 on C7 equatorial; C11 on C10 equatorial; N15 on C16 axial; C6 on C17 equatorial, 0.00
2: O3-C4-O5-C6 175°; C4-O5-C6-C7 151°, 0.46
3: O3-C4-O5-C6 -175°; C4-O5-C6-C7 -81°, 0.72
4: O3-C4-O5-C6 176°; C4-O5-C6-C7 150°, 0.74
5: O3-C4-O5-C6 176°; C4-O5-C6-C7 152°, 1.96

### c1coc(O[C@@H]2[C@H]3CC[C@@H]4CCCCN[C@@H]4[C@@H]32)c1

1: O3-C4-O5-C6 -173°; C4-O5-C6-C7 -81°; C6 on C7 equatorial; C11 on C10 equatorial; N15 on C16 axial; C6 on C17 equatorial, 0.00
2: O3-C4-O5-C6 177°; C4-O5-C6-C7 146°; C6 on C7 equatorial; C11 on C10 equatorial; N15 on C16 axial; C6 on C17 equatorial, 0.14
3: O3-C4-O5-C6 43°; C4-O5-C6-C7 136°; C6 on C7 equatorial; C11 on C10 equatorial; N15 on C16 axial; C6 on C17 equatorial, 1.24
4: O3-C4-O5-C6 42°; C4-O5-C6-C7 134°; C6 on C7 equatorial; C11 on C10 equatorial; N15 on C16 axial; C6 on C17 equatorial, 1.26
5: O3-C4-O5-C6 -175°; C4-O5-C6-C7 -80°, 3.23

### c1coc(O[C@@H]2[C@H]3CC[C@@H]4CCCCN[C@H]4[C@H]32)c1

1: O3-C4-O5-C6 179°; C4-O5-C6-C7 154°, 0.00
2: O3-C4-O5-C6 -176°; C4-O5-C6-C7 -80°, 0.80
3: O3-C4-O5-C6 167°; C4-O5-C6-C7 149°, 1.44
4: O3-C4-O5-C6 -175°; C4-O5-C6-C7 161°, 1.86
5: O3-C4-O5-C6 -177°; C4-O5-C6-C7 -80°, 2.07

### c1csc(CC[C@@H]2C[C@H]3CCCN[C@@H]3CCCO2)c1

1: S3-C4-C5-C6 -127°; C4-C5-C6-C7 66°; C5-C6-C7-C8 -171°; C8 on C9 equatorial; C15 on C14 equatorial, 0.00
2: S3-C4-C5-C6 69°; C4-C5-C6-C7 56°; C5-C6-C7-C8 177°; C8 on C9 equatorial; C15 on C14 equatorial, 0.50
3: S3-C4-C5-C6 75°; C4-C5-C6-C7 -177°; C5-C6-C7-C8 -172°; C8 on C9 equatorial; C15 on C14 equatorial, 0.86
4: S3-C4-C5-C6 -177°; C4-C5-C6-C7 -179°; C5-C6-C7-C8 -172°; C8 on C9 equatorial; C15 on C14 equatorial, 1.28
5: S3-C4-C5-C6 -61°; C4-C5-C6-C7 -56°; C5-C6-C7-C8 -61°; C8 on C9 equatorial; C15 on C14 equatorial, 1.58